Calculated geometry and vibrations (gas phase, Å, at the energy minimum)

**Fc1ccc(/C=C/C=C/C=C/[C@@H]2CO2)cc1, C14H13FO**

Vibrational wavenumbers, cm⁻¹: 18, 34, 38, 55, 109, 115, 149, 187, 189, 232, 255, 322, 349, 388, 402, 423, 429, 472, 505, 526, 546, 598, 647, 721, 794, 806, 824, 829, 848, 863, 872, 873, 899, 942, 957, 960, 974, 984, 1023, 1032, 1096, 1114, 1136, 1157, 1164, 1172, 1179, 1193, 1226, 1240, 1269, 1274, 1278, 1315, 1320, 1325, 1326, 1337, 1364, 1435, 1450, 1527, 1551, 1631, 1647, 1656, 1675, 1698, 3107, 3137, 3140, 3141, 3142, 3149, 3158, 3159, 3183, 3197, 3203, 3217, 3218
Zero-point energy: 144.5 kcal/mol
Entropy at 298.15 K (vibrations below 60 cm^-1 counted as 60): 516.5 J/(mol K)
Rotational constants (GHz): 3.255, 0.107, 0.104

29
Fc1ccc(/C=C/C=C/C=C/[C@@H]2CO2)cc1
C -3.7872 0.1707 -2.2608
C 3.5652 0.7035 2.1414
H -4.0068 -3.6535 -1.8183
C 2.4944 1.1395 1.4594
C -1.6919 0.3144 -0.9755
H -2.1190 -2.4052 -0.8284
H 1.5423 -0.7864 1.1681
H -5.6265 -0.0291 -3.3801
F -5.9210 -2.5866 -3.1756
H -1.7442 1.3809 -1.1714
H 2.3932 2.2017 1.2587
C 0.3927 0.7177 0.2501
H 3.6838 -0.3516 2.3632
H 0.3070 1.7792 0.0391
H 4.4726 2.6557 2.4539
C -2.7840 -0.4790 -1.5347
O 5.1737 1.2862 3.9160
C -0.6473 -0.1416 -0.2582
C 6.0064 1.1219 2.7712
C -4.8998 -1.8966 -2.6432
C 4.6271 1.5955 2.6227
H -0.5529 -1.1992 -0.0380
H 6.2364 0.0944 2.5172
H -3.7336 1.2436 -2.3893
C -4.8502 -0.5279 -2.8197
C -2.8760 -1.8690 -1.3823
H 6.8220 1.8289 2.6892
C -3.9289 -2.5827 -1.9321
C 1.4523 0.2746 0.9575

**Fc1ccc(\C=C/C=C/C=C/[C@@H]2CO2)cc1, C14H13FO**

Vibrational wavenumbers, cm⁻¹: 25, 29, 57, 69, 85, 129, 143, 197, 224, 242, 270, 315, 348, 403, 418, 424, 458, 479, 512, 537, 548, 638, 675, 720, 765, 786, 818, 832, 848, 849, 863, 872, 897, 956, 959, 964, 983, 986, 1025, 1034, 1093, 1099, 1113, 1139, 1162, 1174, 1177, 1191, 1215, 1234, 1259, 1267, 1277, 1308, 1318, 1322, 1327, 1334, 1421, 1435, 1459, 1527, 1549, 1623, 1639, 1657, 1674, 1697, 3108, 3138, 3141, 3147, 3147, 3160, 3164, 3169, 3186, 3196, 3204, 3217, 3217
Zero-point energy: 144.8 kcal/mol
Entropy at 298.15 K (vibrations below 60 cm^-1 counted as 60): 514.9 J/(mol K)
Rotational constants (GHz): 1.139, 0.149, 0.136

29
Fc1ccc(\C=C/C=C/C=C/[C@@H]2CO2)cc1
C -1.0495 1.5658 -3.3905
C -1.6080 -0.7346 4.4413
C -0.7264 -1.3125 3.4196
C 0.5839 -0.6799 0.0260
H 2.1233 -2.0325 -0.6347
C 1.5153 -1.1934 -0.9536
H -1.0324 0.1874 1.9866
C 1.0657 2.3940 -4.2281
C 1.7381 -0.6952 -2.1863
F -0.9468 3.4995 -4.7175
H -0.2336 -2.2438 3.6768
C 0.3687 -1.2743 1.2175
O -2.4001 -1.6671 5.1959
C -1.3646 -0.9565 5.8696
H 2.7894 1.2547 -3.6790
C -0.5190 -0.7392 2.2240
H -1.7029 -0.2174 6.5845
C -0.3821 0.5233 -2.7589
C 1.0090 0.4026 -2.8368
H -2.1239 1.6612 -3.3432
H -2.1432 0.1642 4.1552
H 1.6050 3.1302 -4.8049
H 0.8839 -2.2008 1.4510
H 2.5468 -1.1284 -2.7632
C -0.3090 2.4874 -4.1068
H 0.0654 0.2455 -0.1953
H -0.9510 -0.2232 -2.2233
H -0.5165 -1.5594 6.1698
C 1.7146 1.3425 -3.5956

**Fc1ccc(/C=C/C=C/C=C/OC(F)(F)F)cc1, C13H10F4O**

Vibrational wavenumbers, cm⁻¹: 12, 24, 28, 32, 77, 94, 98, 151, 167, 203, 214, 275, 291, 360, 370, 401, 406, 424, 441, 458, 492, 525, 539, 588, 626, 647, 650, 703, 722, 795, 800, 824, 832, 862, 870, 893, 908, 925, 954, 968, 974, 1016, 1032, 1114, 1135, 1173, 1176, 1180, 1209, 1226, 1240, 1256, 1272, 1291, 1318, 1323, 1326, 1328, 1339, 1354, 1386, 1447, 1551, 1631, 1648, 1656, 1678, 1712, 3142, 3144, 3148, 3158, 3182, 3183, 3197, 3211, 3217, 3218
Zero-point energy: 126.4 kcal/mol
Entropy at 298.15 K (vibrations below 60 cm^-1 counted as 60): 550.4 J/(mol K)
Rotational constants (GHz): 2.144, 0.076, 0.074

28
Fc1ccc(/C=C/C=C/C=C/OC(F)(F)F)cc1
O -0.8815 1.6142 5.3357
C -1.3850 2.6939 5.9631
F -0.5918 3.7615 5.8454
H -0.1146 -1.3245 1.4626
C 0.7949 -2.6870 -4.6544
F -1.5104 2.4013 7.2405
C -0.0723 -0.3360 1.0165
C -0.6860 1.7544 3.9710
H 0.7694 0.7588 -2.9004
C 0.5903 -2.6014 -3.2829
C 0.3311 -1.3505 -1.1787
C 0.7678 -0.2096 -3.3796
H 0.8102 -3.6366 -5.1676
F 1.1804 -1.5817 -6.6891
C -0.5023 0.6677 3.2202
C -0.2505 0.7461 1.8010
C 0.9758 -0.2751 -4.7485
H -0.5425 -0.3060 3.6917
F -2.5784 3.0438 5.4827
C 0.1670 -0.2616 -0.4035
H -0.2080 1.7341 1.3542
C 0.9825 -1.5166 -5.3630
H -0.6630 2.7681 3.5981
C 0.5663 -1.3699 -2.6208
H 1.1329 0.6145 -5.3398
H 0.4404 -3.5086 -2.7130
H 0.2755 -2.3245 -0.7031
H 0.2017 0.7310 -0.8384

**Fc1ccc(/C=C/C=C/C=C\OC(F)(F)F)cc1, C13H10F4O**

Vibrational wavenumbers, cm⁻¹: 4, 11, 28, 41, 72, 90, 97, 156, 166, 194, 235, 262, 301, 362, 394, 419, 421, 432, 448, 503, 507, 534, 555, 599, 626, 644, 647, 721, 742, 748, 797, 822, 827, 860, 870, 894, 911, 918, 951, 964, 974, 1016, 1032, 1069, 1114, 1150, 1177, 1179, 1211, 1225, 1240, 1268, 1273, 1277, 1314, 1319, 1325, 1328, 1337, 1359, 1439, 1452, 1551, 1630, 1645, 1656, 1676, 1707, 3142, 3143, 3161, 3176, 3182, 3194, 3198, 3218, 3218, 3236
Zero-point energy: 126.6 kcal/mol
Entropy at 298.15 K (vibrations below 60 cm^-1 counted as 60): 549.8 J/(mol K)
Rotational constants (GHz): 1.352, 0.088, 0.084

28
Fc1ccc(/C=C/C=C/C=C\OC(F)(F)F)cc1
C 0.7796 5.4221 -0.1967
C -0.1338 3.2221 -0.3061
H 1.0465 -3.7677 0.8067
C -0.1948 -2.1192 0.1023
C -2.7766 -5.3320 -0.6287
H -1.1561 -1.8803 -0.3352
C 0.6740 -1.1235 0.3741
O -1.9937 -4.2576 -0.4196
H -0.5323 -5.5538 0.3431
H 1.6369 -1.3646 0.8135
C 1.0651 2.6857 0.1823
C 2.1092 3.5681 0.4763
H 2.7822 5.6227 0.5158
H -0.9652 2.5716 -0.5359
H -0.5672 0.4948 -0.3251
H -1.2036 5.0070 -0.8741
C 0.3961 0.2672 0.1167
C -0.7486 -4.5184 0.1335
F -3.0475 -5.9864 0.5017
C -0.2827 4.5861 -0.4994
H 2.2225 0.9793 0.8348
F -2.2157 -6.2114 -1.4601
C 0.0905 -3.5083 0.3734
F 0.6361 6.7438 -0.3821
C 1.9779 4.9389 0.2909
C 1.2668 1.2549 0.4000
F -3.9081 -4.9133 -1.1567
H 3.0425 3.1724 0.8546

**Fc1ccc(/C=C/C=C\C=C/OC(F)(F)F)cc1, C13H10F4O**

Vibrational wavenumbers, cm⁻¹: 11, 18, 20, 34, 77, 89, 101, 141, 150, 196, 210, 301, 326, 357, 397, 420, 425, 438, 449, 508, 530, 556, 559, 621, 626, 646, 666, 720, 744, 756, 801, 805, 824, 842, 872, 881, 905, 919, 954, 972, 974, 1010, 1018, 1032, 1104, 1116, 1174, 1179, 1211, 1230, 1249, 1271, 1273, 1278, 1296, 1322, 1324, 1332, 1349, 1400, 1444, 1481, 1550, 1620, 1638, 1655, 1675, 1704, 3142, 3158, 3175, 3183, 3194, 3197, 3209, 3217, 3218, 3236
Zero-point energy: 126.8 kcal/mol
Entropy at 298.15 K (vibrations below 60 cm^-1 counted as 60): 548.3 J/(mol K)
Rotational constants (GHz): 1.594, 0.089, 0.086

28
Fc1ccc(/C=C/C=C\C=C/OC(F)(F)F)cc1
H 0.6378 -4.3901 -1.0351
C 1.3596 -3.6121 -0.8433
H -4.4862 1.9701 0.6684
C 1.0415 -2.3563 -0.5213
O 2.6915 -3.9820 -0.9476
H -2.3531 0.7427 0.4422
C -3.5182 3.8644 0.8691
H -0.0153 -2.1442 -0.4589
C -2.3377 4.5792 0.9214
C -3.5403 2.4900 0.6964
C 1.7083 -0.0293 0.0454
H -0.2068 4.4305 0.8292
H -2.3629 5.6495 1.0595
H 2.5323 0.6537 0.2158
H 1.0481 2.4637 0.6074
F -4.6834 4.5190 0.9937
C 0.1777 1.8308 0.4654
C -1.1141 2.4995 0.6073
C -2.3365 1.8158 0.5672
C 2.0080 -1.3111 -0.2626
H -0.4646 -0.1185 0.0059
F 2.3874 -5.5595 -2.4863
H 3.0501 -1.5923 -0.3268
C 2.9154 -5.2626 -1.2979
F 2.3995 -6.1232 -0.4188
C 0.3842 0.5333 0.1687
C -1.1407 3.8856 0.7912
F 4.2180 -5.4467 -1.3555

**Fc1ccc(/C=C/C=C\C=C\OC(F)(F)F)cc1, C13H10F4O**

Vibrational wavenumbers, cm⁻¹: 12, 19, 29, 48, 79, 95, 110, 140, 160, 185, 250, 260, 291, 362, 373, 401, 419, 439, 450, 478, 485, 537, 555, 622, 626, 646, 670, 707, 721, 772, 800, 825, 830, 843, 871, 881, 905, 928, 955, 973, 975, 1006, 1032, 1054, 1114, 1160, 1175, 1178, 1210, 1228, 1249, 1262, 1271, 1292, 1300, 1324, 1325, 1334, 1346, 1366, 1439, 1465, 1550, 1624, 1639, 1655, 1676, 1710, 3142, 3153, 3171, 3175, 3183, 3195, 3200, 3213, 3217, 3217
Zero-point energy: 126.6 kcal/mol
Entropy at 298.15 K (vibrations below 60 cm^-1 counted as 60): 550.2 J/(mol K)
Rotational constants (GHz): 1.038, 0.096, 0.089

28
Fc1ccc(/C=C/C=C\C=C\OC(F)(F)F)cc1
H 3.4103 -2.9727 -0.7102
C -2.1082 1.3669 -0.9550
C 0.1832 -0.6240 -0.6638
H -1.5666 1.4621 -0.0241
C 1.9814 -1.1156 1.7293
C -1.7256 0.3654 -1.9260
C 2.9144 -1.3075 2.7363
C 1.1928 -1.5145 -0.6251
C -0.7087 -0.5145 -1.7947
C 4.0200 -2.1005 2.4769
H -2.3135 0.3304 -2.8353
F -4.4740 4.5483 -1.6317
F -5.6415 3.1119 -0.5516
H 1.1102 -0.5105 1.9358
C -3.1243 2.2006 -1.1798
O -3.4404 3.1601 -0.2327
F 4.9248 -2.2875 3.4506
C -4.5525 3.8787 -0.4800
H 1.3397 -2.1549 -1.4893
H 2.7941 -0.8609 3.7120
C 2.1448 -1.7031 0.4681
C 3.2702 -2.5055 0.2555
H -0.5339 -1.2086 -2.6084
C 4.2171 -2.7079 1.2521
F -4.7052 4.7420 0.5018
H 5.0903 -3.3221 1.0906
H -3.7297 2.1985 -2.0745
H 0.0308 0.0454 0.1733